# Isomers, computed (isolated molecules, 298.15 K)

## C15H17F2N2O2PS (±1.4 kJ/mol)

{"isomer": "CC[P@](C)c1cc(C(O)(O)[C@]2(C)c3nsnc3[C@@H]2F)ccc1F", "delta_h_relative_to_the_lowest_isomer_listed_kj_per_mol": 8}
{"isomer": "CC[P@](C)c1cc(C(O)(O)[C@@]2(C)c3nsnc3[C@H]2F)ccc1F", "delta_h_relative_to_the_lowest_isomer_listed_kj_per_mol": 7}
{"isomer": "CC[P@](C)c1cc(C(O)(O)[C@@]2(C)c3nsnc3[C@@H]2F)ccc1F", "delta_h_relative_to_the_lowest_isomer_listed_kj_per_mol": 1}
{"isomer": "CC[P@](C)c1cc(C(O)(O)[C@]2(C)c3nsnc3[C@H]2F)ccc1F", "delta_h_relative_to_the_lowest_isomer_listed_kj_per_mol": 0}

## C12H15Cl (±1 kJ/mol)

{"isomer": "Cc1ccc([C@H]2CC[C@H](Cl)C2)cc1", "delta_h_relative_to_the_lowest_isomer_listed_kj_per_mol": 0}
{"isomer": "Cc1ccc([C@H]2CC[C@@H](Cl)C2)cc1", "delta_h_relative_to_the_lowest_isomer_listed_kj_per_mol": 0}

## C7H12N2O3 (±2 kJ/mol)

{"isomer": "C[C@H]1[C@H](/C=N/O)[C@@H](C)[C@@H]1[N+](=O)[O-]", "delta_h_relative_to_the_lowest_isomer_listed_kj_per_mol": 367}
{"isomer": "O/N=C/[C@H]1CCOC[C@@H]1/C=N/O", "delta_h_relative_to_the_lowest_isomer_listed_kj_per_mol": 264}
{"isomer": "COC(=O)[C@H]1CNC[C@@H]1/C=N\\O", "delta_h_relative_to_the_lowest_isomer_listed_kj_per_mol": 88}
{"isomer": "O=C(C/C=N\\O)N[C@H]1CCOC1", "delta_h_relative_to_the_lowest_isomer_listed_kj_per_mol": 81}
{"isomer": "C[C@H](CO)n1cncc1OCO", "delta_h_relative_to_the_lowest_isomer_listed_kj_per_mol": 0}

## C5H11N (±1.2 kJ/mol)

{"isomer": "CN1CCCC1", "delta_h_relative_to_the_lowest_isomer_listed_kj_per_mol": 24}
{"isomer": "C[C@H]1CCNC1", "delta_h_relative_to_the_lowest_isomer_listed_kj_per_mol": 9}
{"isomer": "C[C@H]1CCCN1", "delta_h_relative_to_the_lowest_isomer_listed_kj_per_mol": 0}